# Reaction enthalpies from bond strengths, calculated (isolated molecules, 298.15 K, bond dissociation enthalpies in kJ/mol, ±2 kJ/mol)

C#Cc1cnc(C#C)cn1 + hydrogen fluoride, F -> fluoroacetylene, C#CF + C#Cc1cnccn1: ΔH 135 kJ/mol
  broken: C-C in C#Cc1cnc(C#C)cn1 559, F-H in hydrogen fluoride, F 570
  formed: C-F in fluoroacetylene, C#CF 542, C-H in C#Cc1cnccn1 452

C#Cc1cnc(CN)cn1 + water, O -> hydroxyacetylene, C#CO + NCc1cnccn1: ΔH 91 kJ/mol
  broken: C-C in C#Cc1cnc(CN)cn1 556, O-H in water, O 496
  formed: C-O in hydroxyacetylene, C#CO 512, C-H in NCc1cnccn1 449

C#Cc1cnc(Cc2ccccc2)cn1 + chlorine, ClCl -> chloromethylbenzene, ClCc1ccccc1 + C#Cc1cnc(Cl)cn1: ΔH -75 kJ/mol
  broken: C-C in C#Cc1cnc(Cc2ccccc2)cn1 370, Cl-Cl in chlorine, ClCl 242
  formed: C-Cl in chloromethylbenzene, ClCc1ccccc1 300, C-Cl in C#Cc1cnc(Cl)cn1 387

C#Cc1cnc(Cl)cn1 + hydrogen bromide, Br -> bromoacetylene, C#CBr + Clc1cnccn1: ΔH 72 kJ/mol
  broken: C-C in C#Cc1cnc(Cl)cn1 562, Br-H in hydrogen bromide, Br 365
  formed: C-Br in bromoacetylene, C#CBr 399, C-H in Clc1cnccn1 456

C#Cc1cnc(N(C)C)cn1 + hydrogen chloride, Cl -> C#Cc1cnc(N(C)C)c(Cl)n1 + hydrogen, [H][H]: ΔH 74 kJ/mol
  broken: C-H in C#Cc1cnc(N(C)C)cn1 434, Cl-H in hydrogen chloride, Cl 431
  formed: C-Cl in C#Cc1cnc(N(C)C)c(Cl)n1 356, H-H in hydrogen, [H][H] 435